## Conformers (calculated, isolated molecules, atoms numbered as in the SMILES, hydrogens last, from a machine-learned potential, ±0.1 kcal/mol)

### CCO[C@@H]1CN[C@@H]2COCC[C@H]2S[C@@H]1S

{"conformer": "1", "shape": "C1-C2-O3-C4 66°; C2-O3-C4-C5 -170°; S13-C14-S15-H34 -88°; N6 on C7 equatorial; S13 on C12 equatorial", "relative_energy_kcal_per_mol": 0.00}
{"conformer": "2", "shape": "C1-C2-O3-C4 179°; C2-O3-C4-C5 -88°; S13-C14-S15-H34 -68°; N6 on C7 equatorial; S13 on C12 equatorial", "relative_energy_kcal_per_mol": 0.50}
{"conformer": "3", "shape": "C1-C2-O3-C4 -180°; C2-O3-C4-C5 -69°; S13-C14-S15-H34 -79°; N6 on C7 equatorial; S13 on C12 equatorial", "relative_energy_kcal_per_mol": 1.28}
{"conformer": "4", "shape": "C1-C2-O3-C4 -85°; C2-O3-C4-C5 -87°; S13-C14-S15-H34 -66°; N6 on C7 equatorial; S13 on C12 equatorial", "relative_energy_kcal_per_mol": 1.40}

### N#C[C@@H](Cc1ccc(F)cc1)c1ccccc1

{"conformer": "1", "shape": "C2-C3-C4-C5 66°; C3-C4-C5-C6 -87°; C2-C3-C12-C13 155°", "relative_energy_kcal_per_mol": 0.00}
{"conformer": "2", "shape": "C2-C3-C4-C5 -174°; C3-C4-C5-C6 89°; C2-C3-C12-C13 -44°", "relative_energy_kcal_per_mol": 0.26}
{"conformer": "3", "shape": "C2-C3-C4-C5 -63°; C3-C4-C5-C6 90°; C2-C3-C12-C13 150°", "relative_energy_kcal_per_mol": 0.84}
{"conformer": "4", "shape": "C2-C3-C4-C5 -64°; C3-C4-C5-C6 -87°; C2-C3-C12-C13 159°", "relative_energy_kcal_per_mol": 0.88}

### CC(=O)O[C@@H](CCCO)CC(=O)O

{"conformer": "1", "shape": "C1-C2-O4-C5 178°; C2-O4-C5-C6 79°; O4-C5-C6-C7 -157°; C5-C6-C7-C8 85°; C6-C7-C8-O9 -63°; hydrogen bond O9-H···O3 1.98 Å", "relative_energy_kcal_per_mol": 0.00}
{"conformer": "2", "shape": "C1-C2-O4-C5 175°; C2-O4-C5-C6 86°; O4-C5-C6-C7 -176°; C5-C6-C7-C8 172°; C6-C7-C8-O9 178°", "relative_energy_kcal_per_mol": 1.96}
{"conformer": "3", "shape": "C1-C2-O4-C5 175°; C2-O4-C5-C6 84°; O4-C5-C6-C7 60°; C5-C6-C7-C8 -173°; C6-C7-C8-O9 -64°", "relative_energy_kcal_per_mol": 2.10}
{"conformer": "4", "shape": "C1-C2-O4-C5 -178°; C2-O4-C5-C6 160°; O4-C5-C6-C7 180°; C5-C6-C7-C8 177°; C6-C7-C8-O9 -62°", "relative_energy_kcal_per_mol": 2.94}
{"conformer": "5", "shape": "C1-C2-O4-C5 -180°; C2-O4-C5-C6 84°; O4-C5-C6-C7 63°; C5-C6-C7-C8 -173°; C6-C7-C8-O9 62°", "relative_energy_kcal_per_mol": 2.94}

### CN([C@@H]1CCC[C@H](NCc2ccccc2)[C@@H]2C[C@H]21)[C@H]1CCNCO1

{"conformer": "1", "shape": "C1-N2-C3-C4 -53°; C6-C7-N8-C9 152°; C7-N8-C9-C10 64°; N8-C9-C10-C11 -89°; C1-N2-C19-C20 -53°; N2 on C19 equatorial", "relative_energy_kcal_per_mol": 0.00}
{"conformer": "2", "shape": "C1-N2-C3-C4 -149°; C6-C7-N8-C9 162°; C7-N8-C9-C10 160°; N8-C9-C10-C11 131°; C1-N2-C19-C20 173°; N2 on C19 equatorial", "relative_energy_kcal_per_mol": 0.77}
{"conformer": "3", "shape": "C1-N2-C3-C4 47°; C6-C7-N8-C9 158°; C7-N8-C9-C10 172°; N8-C9-C10-C11 -134°; C1-N2-C19-C20 164°; N2 on C19 equatorial", "relative_energy_kcal_per_mol": 1.12}
{"conformer": "4", "shape": "C1-N2-C3-C4 -74°; C6-C7-N8-C9 75°; C7-N8-C9-C10 175°; N8-C9-C10-C11 60°; C1-N2-C19-C20 32°; N2 on C19 equatorial", "relative_energy_kcal_per_mol": 2.73}
{"conformer": "5", "shape": "C1-N2-C3-C4 137°; C6-C7-N8-C9 68°; C7-N8-C9-C10 -88°; N8-C9-C10-C11 136°; C1-N2-C19-C20 -179°; N2 on C19 equatorial", "relative_energy_kcal_per_mol": 3.29}

### C[C@@H]1CC[C@@]2(C(=O)Nc3ncncn3)CCOC[C@@]12C=O

{"conformer": "1", "shape": "C4-C5-C6-O7 -139°; C5-C6-N8-C9 176°; C6-N8-C9-N10 -9°; C18-C19-C20-O21 -164°; C4 on C5 equatorial; C6 on C5 axial; C20 on C19 equatorial; C2 on C19 axial", "relative_energy_kcal_per_mol": 0.00}
{"conformer": "2", "shape": "C4-C5-C6-O7 -3°; C5-C6-N8-C9 -174°; C6-N8-C9-N10 14°; C18-C19-C20-O21 -107°; C4 on C5 axial; C6 on C5 equatorial; C20 on C19 axial; C2 on C19 equatorial; hydrogen bond N8-H···O21 1.86 Å", "relative_energy_kcal_per_mol": 2.37}
{"conformer": "3", "shape": "C4-C5-C6-O7 21°; C5-C6-N8-C9 175°; C6-N8-C9-N10 -19°; C18-C19-C20-O21 20°; hydrogen bond N8-H···O17 1.87 Å", "relative_energy_kcal_per_mol": 2.69}
{"conformer": "4", "shape": "C4-C5-C6-O7 -110°; C5-C6-N8-C9 180°; C6-N8-C9-N10 -3°; C18-C19-C20-O21 70°; C4 on C5 axial; C6 on C5 equatorial; C20 on C19 axial; C2 on C19 equatorial", "relative_energy_kcal_per_mol": 3.55}
{"conformer": "5", "shape": "C4-C5-C6-O7 45°; C5-C6-N8-C9 -174°; C6-N8-C9-N10 9°; C18-C19-C20-O21 -5°; C4 on C5 equatorial; C6 on C5 axial; C20 on C19 equatorial; C2 on C19 axial", "relative_energy_kcal_per_mol": 3.80}

### CC(=O)O/C=C\[C@@H](C=O)[C@H]1CO1

{"conformer": "1", "shape": "C1-C2-O4-C5 179°; C2-O4-C5-C6 179°; C5-C6-C7-C8 158°; C6-C7-C8-O9 2°; C6-C7-C10-C11 99°", "relative_energy_kcal_per_mol": 0.00}
{"conformer": "2", "shape": "C1-C2-O4-C5 178°; C2-O4-C5-C6 170°; C5-C6-C7-C8 -39°; C6-C7-C8-O9 139°; C6-C7-C10-C11 -27°", "relative_energy_kcal_per_mol": 0.48}
{"conformer": "3", "shape": "C1-C2-O4-C5 -179°; C2-O4-C5-C6 178°; C5-C6-C7-C8 105°; C6-C7-C8-O9 109°; C6-C7-C10-C11 87°", "relative_energy_kcal_per_mol": 0.63}
{"conformer": "4", "shape": "C1-C2-O4-C5 180°; C2-O4-C5-C6 -179°; C5-C6-C7-C8 108°; C6-C7-C8-O9 -151°; C6-C7-C10-C11 -154°", "relative_energy_kcal_per_mol": 0.76}
{"conformer": "5", "shape": "C1-C2-O4-C5 -177°; C2-O4-C5-C6 177°; C5-C6-C7-C8 130°; C6-C7-C8-O9 123°; C6-C7-C10-C11 -15°", "relative_energy_kcal_per_mol": 1.05}